# Reaction enthalpies from bond strengths (computed, isolated molecules, 298.15 K, bond dissociation enthalpies in kJ/mol, ±2 kJ/mol)

O=[N+]([O-])CC#CCCO + C (methane) → CO (methanol) + CCC#CC[N+](=O)[O-]: ΔH 32.6 kJ/mol
  broken: O-C in O=[N+]([O-])CC#CCCO 407.8, C-H in C (methane) 438.0
  formed: O-C in CO (methanol) 384.1, C-H in CCC#CC[N+](=O)[O-] 429.1

OCC#CCO + [H][H] (hydrogen) → C#CCO (hydroxymethylacetylene) + CO (methanol): ΔH -24.4 kJ/mol
  broken: C-C in OCC#CCO 499.4, H-H in [H][H] (hydrogen) 435.4
  formed: C-H in C#CCO (hydroxymethylacetylene) 557.6, C-H in CO (methanol) 401.6

OCCC#CCC1CC1 + ClCl (chlorine) → ClC1CC1 (chlorocyclopropane) + OCCC#CCCl: ΔH -68.5 kJ/mol
  broken: C-C in OCCC#CCC1CC1 367.3, Cl-Cl in ClCl (chlorine) 242.0
  formed: C-Cl in ClC1CC1 (chlorocyclopropane) 383.8, C-Cl in OCCC#CCCl 294.0